Conformers of CC#C[C@@H]1CC[C@@H]1c1ccc(C#N)cc1, computed (gas phase, atoms numbered as in the SMILES, hydrogens last, from a machine-learned potential, ±0.004 eV)

conformer,shape,relative energy (eV)
1,C6-C7-C8-C9 25°,0.000
2,C6-C7-C8-C9 25°,0.001
3,C6-C7-C8-C9 -13°,0.015